Electron affinities of radicals, calculated (isolated molecules, 298.15 K, from a machine-learned potential, ±0.02 eV)

| radical | anion | electron affinity (eV) |
| --- | --- | --- |
| C=CC(=O)OCCC[O] | C=CC(=O)OCCC[O-] | 2.088 |